Calculated heats of reaction (isolated molecules, 298.15 K, ±3 kJ/mol)

reaction: reaction enthalpy (kJ/mol); ΔG (kJ/mol)
CSc1cccc(C(=O)CCN)c1 + C ⇌ CCC(=O)c1cccc(SC)c1 + CN: 24; 13
CSc1cccc(C(=O)CF)c1 + C ⇌ CSc1cccc(C)c1 + O=CCF: 43; 28
CSc1cccc(C(=O)CO)c1 + NO ⇌ CSc1cccc(C(CO)=NO)c1 + O: -29; -22
CSc1cccc(C(=O)CS(C)(=O)=O)c1 + C ⇌ CS(C)(=O)=O + CSc1cccc(C(C)=O)c1: 4; -7
CSc1cccc(C(=O)C[N+](=O)[O-])c1 + 3 [H][H] ⇌ CSc1cccc(C(=O)CN)c1 + 2 O: -454; -443
CSc1cccc(C(=O)Cc2ccccc2)c1 + ClCl ⇌ CSc1cc(Cl)cc(C(=O)Cc2ccccc2)c1 + Cl: -121; -118
Cc1cccc(C(=O)CBr)c1 + C ⇌ Cc1cccc(C)c1 + O=CCBr: 43; 28
Cc1cccc(C(=O)CC#N)c1 + CO ⇌ COC(O)(CC#N)c1cccc(C)c1: -44; 11
Cc1cccc(C(=O)CC(C)(C)C)c1 + ClCl ⇌ Cc1cc(Cl)cc(C(=O)CC(C)(C)C)c1 + Cl: -123; -120
Cc1cccc(C(=O)CC2CC2)c1 + ClCl ⇌ Cc1cccc(C(=O)CC2CC2)c1Cl + Cl: -109; -104
Cc1cccc(C(=O)CCN)c1 + O[N+](=O)[O-] ⇌ Cc1cccc(C(=O)CCN)c1[N+](=O)[O-] + O: -98; -90
Cc1cccc(C(=O)CCO)c1 + C#N ⇌ Cc1cccc(C(O)(C#N)CCO)c1: -35; 13